# Conformers of c1c[nH]c(/N=N/c2cnc3cnccc3c2)c1, calculated (isolated molecules, atoms numbered as in the SMILES, hydrogens last, machine-learned potential, ±0.1 kcal/mol)

conformer  shape                               relative energy (kcal/mol)
1          N3-C4-N5-N6 0°; N5-N6-C7-C8 0°      0.00
2          N3-C4-N5-N6 0°; N5-N6-C7-C8 177°    0.04
3          N3-C4-N5-N6 -179°; N5-N6-C7-C8 2°   2.11
4          N3-C4-N5-N6 179°; N5-N6-C7-C8 174°  2.46